## Bonds broken and formed (calculated, isolated molecules, 298.15 K, bond dissociation enthalpies in kJ/mol, ±2 kJ/mol)

C#CCC(C)(C)OC + S → COC(C)(C)CS + C#C: ΔH 35.3 kJ/mol
  broken: C-C in C#CCC(C)(C)OC 527.7, S-H in S 380.5
  formed: C-S in COC(C)(C)CS 315.7, C-H in C#C 557.2